Computed conformers (gas phase, atoms numbered as in the SMILES, hydrogens last, machine-learned potential, ±0.1 kcal/mol)

**C1C[C@H]2CC(O[C@@H]3OC[C@@H]4CCO[C@H]43)C[C@@H]2C1**

conformer: shape | ΔE (kcal/mol)
1: C4-C5-O6-C7 172°; C5-O6-C7-O8 -70° | 0.00
2: C4-C5-O6-C7 92°; C5-O6-C7-O8 -71° | 0.11
3: C4-C5-O6-C7 -153°; C5-O6-C7-O8 67° | 1.09
4: C4-C5-O6-C7 -66°; C5-O6-C7-O8 -92° | 1.99
5: C4-C5-O6-C7 82°; C5-O6-C7-O8 -167° | 2.22

**C1C[C@H]2C[C@H](O[C@H]3OC[C@H]4CCO[C@H]43)C[C@H]2C1**

1: C4-C5-O6-C7 155°; C5-O6-C7-O8 68° | 0.00
2: C4-C5-O6-C7 152°; C5-O6-C7-O8 66° | 0.86
3: C4-C5-O6-C7 74°; C5-O6-C7-O8 68° | 2.21
4: C4-C5-O6-C7 154°; C5-O6-C7-O8 68° | 2.58
5: C4-C5-O6-C7 159°; C5-O6-C7-O8 74° | 2.91